Isomers (calculated, isolated molecules, 298.15 K, from a machine-learned potential, ±1.1 kJ/mol):

C8H16N2O3:

| isomer | relative enthalpy (kJ/mol) |
| --- | --- |
| COC[C@@H]1CC[C@@H](/C=N\O)[C@H]1NO | 0.0 |
| COC[C@@H]1CC[C@@H](/C=N/O)[C@H]1NO | 2.5 |
| COC[C@@H]1CC[C@@H](/C=N\O)[C@@H]1NO | 4.4 |
| COC[C@@H]1CC[C@@H](/C=N/O)[C@@H]1NO | 8.9 |

C10H22N4O4S:

| isomer | relative enthalpy (kJ/mol) |
| --- | --- |
| CN(C)[C@@H]1CC[C@@](NC(=O)CN)(S(N)(=O)=O)[C@H](O)C1 | 0.0 |
| CN(C)[C@@H]1CC[C@](NC(=O)CN)(S(N)(=O)=O)[C@@H](O)C1 | 12.2 |
| CN(C)[C@@H]1CC[C@@](NC(=O)CN)(S(N)(=O)=O)[C@@H](O)C1 | 16.0 |
| CN(C)[C@@H]1CC[C@](NC(=O)CN)(S(N)(=O)=O)[C@H](O)C1 | 23.9 |